Conformers (computed, gas phase, atoms numbered as in the SMILES, hydrogens last, from a machine-learned potential, ±0.1 kcal/mol)

CC[C@@](O)(c1onnc1/C(C)=N/O)[C@@H](C)CC(=O)OC:

conformer: shape | relative energy (kcal/mol)
1: C1-C2-C3-O4 -56°; C2-C3-O4-H26 175°; C2-C3-C5-O6 24°; N8-C9-C10-C11 0°; C10-N12-O13-H30 177°; hydrogen bond O4-H···N12 1.86 Å | 0.00
2: C1-C2-C3-O4 177°; C2-C3-O4-H26 61°; C2-C3-C5-O6 100°; N8-C9-C10-C11 0°; C10-N12-O13-H30 180°; hydrogen bond O4-H···N12 1.86 Å | 0.33
3: C1-C2-C3-O4 174°; C2-C3-O4-H26 66°; C2-C3-C5-O6 88°; N8-C9-C10-C11 14°; C10-N12-O13-H30 -179°; hydrogen bond O4-H···N12 1.85 Å | 1.38
4: C1-C2-C3-O4 -58°; C2-C3-O4-H26 161°; C2-C3-C5-O6 36°; N8-C9-C10-C11 1°; C10-N12-O13-H30 -180°; hydrogen bond O4-H···N12 1.82 Å | 1.92
5: C1-C2-C3-O4 -56°; C2-C3-O4-H26 -171°; C2-C3-C5-O6 -129°; N8-C9-C10-C11 29°; C10-N12-O13-H30 -178°; hydrogen bond O4-H···O18 1.83 Å | 2.48

CC[C@@](O)(c1onnc1/C(C)=N/O)[C@H](C)CC(=O)OC:

1: C1-C2-C3-O4 58°; C2-C3-O4-H26 83°; C2-C3-C5-O6 62°; N8-C9-C10-C11 36°; C10-N12-O13-H30 -176°; hydrogen bond O4-H···N12 1.85 Å | 0.00
2: C1-C2-C3-O4 -66°; C2-C3-O4-H26 79°; C2-C3-C5-O6 72°; N8-C9-C10-C11 18°; C10-N12-O13-H30 -180°; hydrogen bond O4-H···N12 1.83 Å | 0.43
3: C1-C2-C3-O4 -66°; C2-C3-O4-H26 74°; C2-C3-C5-O6 72°; N8-C9-C10-C11 22°; C10-N12-O13-H30 -178°; hydrogen bond O4-H···N12 1.85 Å | 1.53
4: C1-C2-C3-O4 58°; C2-C3-O4-H26 173°; C2-C3-C5-O6 17°; N8-C9-C10-C11 12°; C10-N12-O13-H30 180°; hydrogen bond O4-H···N12 1.88 Å | 2.49
5: C1-C2-C3-O4 61°; C2-C3-O4-H26 71°; C2-C3-C5-O6 72°; N8-C9-C10-C11 24°; C10-N12-O13-H30 -178°; hydrogen bond O4-H···N12 1.85 Å | 3.88

CC[C@@](O)(c1onnc1/C(C)=N\O)[C@@H](C)CC(=O)OC:

1: C1-C2-C3-O4 173°; C2-C3-O4-H26 52°; C2-C3-C5-O6 75°; N8-C9-C10-C11 45°; C10-N12-O13-H30 172°; hydrogen bond O4-H···O13 1.90 Å | 0.00
2: C1-C2-C3-O4 -58°; C2-C3-O4-H26 71°; C2-C3-C5-O6 49°; N8-C9-C10-C11 56°; C10-N12-O13-H30 175°; hydrogen bond O4-H···O13 1.87 Å | 1.63
3: C1-C2-C3-O4 26°; C2-C3-O4-H26 52°; C2-C3-C5-O6 71°; N8-C9-C10-C11 47°; C10-N12-O13-H30 171°; hydrogen bond O4-H···O13 1.89 Å | 2.45